Distorted molecules, computed forces (eV/Å, ±0.009) and positions (Å). Atoms in the order of the SMILES, hydrogens last

**O=C(Cc1ccncc1)O/N=C\Br**

Energy above the relaxed shape: 2.517 eV

atom Fx Fy Fz x y z
O1 0.059 -0.042 0.005 -1.894 0.618 -1.802
C2 -0.075 0.033 -0.018 -0.977 -0.087 -1.522
C3 0.009 0.019 0.014 0.478 0.309 -1.474
C4 -1.229 1.738 -0.506 0.824 0.792 -0.087
C5 0.400 -1.910 -1.673 0.331 2.003 0.388
C6 -4.082 5.520 -2.114 0.659 2.401 1.677
N7 5.946 -8.993 1.844 1.288 2.035 2.645
C8 -0.690 1.875 0.864 1.889 0.525 2.041
C9 0.748 0.478 2.391 1.617 0.037 0.768
O10 0.032 0.002 0.015 -1.080 -1.406 -1.137
N11 -0.030 0.019 0.000 -2.406 -1.837 -1.087
C12 0.039 -0.015 0.001 -2.503 -3.022 -0.651
Br13 -0.004 0.009 -0.003 -1.100 -4.144 -0.104
H14 0.005 -0.019 0.007 0.612 1.109 -2.199
H15 0.018 -0.018 -0.019 1.101 -0.540 -1.744
H16 0.039 0.024 0.135 -0.300 2.624 -0.232
H17 -1.118 1.034 -1.204 0.289 3.341 2.066
H18 -0.095 0.276 0.156 2.509 -0.046 2.720
H19 0.051 -0.022 0.100 2.019 -0.917 0.453
H20 -0.022 -0.009 0.003 -3.491 -3.446 -0.581

**OC[C@@H](Br)CCl**

Energy above the relaxed shape: 0.606 eV

atom Fx Fy Fz x y z
O1 1.115 0.548 0.533 -0.029 -1.550 1.029
C2 -8.006 -4.062 -4.731 0.838 -0.894 0.071
C3 0.978 0.041 0.547 0.004 0.213 -0.652
Br4 0.352 -0.115 0.222 -1.596 -0.486 -1.545
C5 -0.107 0.055 -0.066 -0.463 1.284 0.308
Cl6 -0.012 0.000 -0.010 0.959 2.125 0.992
H7 0.350 0.245 -0.428 -0.797 -1.959 0.618
H8 0.435 0.992 1.049 1.038 -1.660 -0.750
H9 4.967 2.180 2.945 1.623 -0.543 0.494
H10 -0.084 0.092 -0.072 0.610 0.641 -1.446
H11 0.019 0.006 -0.010 -1.013 0.845 1.135
H12 -0.009 0.019 0.023 -1.066 2.032 -0.195

**CS(=O)(=O)[C@@H]1C=C1CN**

Energy above the relaxed shape: 0.282 eV

atom Fx Fy Fz x y z
C1 1.739 -0.674 2.096 0.619 0.794 -2.073
S2 0.594 1.089 -0.529 -0.229 -0.702 -1.551
O3 -0.119 -0.270 0.354 0.009 -1.666 -2.590
O4 -0.228 -0.125 -0.007 -1.568 -0.338 -1.175
C5 0.434 -0.645 -0.803 0.614 -1.142 -0.037
C6 0.255 2.104 0.695 -0.151 -1.983 0.933
C7 -0.617 -3.622 -0.784 0.046 -0.697 1.246
C8 -0.347 1.482 -0.910 -0.175 0.464 2.059
N9 1.249 0.862 1.752 -0.535 1.576 1.137
H10 -1.050 0.040 0.046 1.698 0.559 -2.270
H11 -0.174 -0.276 -0.404 0.580 1.512 -1.236
H12 -0.792 0.462 -1.323 0.153 1.160 -2.932
H13 -0.104 0.177 0.044 1.676 -1.323 -0.222
H14 0.115 0.372 -0.053 -0.542 -2.974 1.124
H15 0.736 0.333 0.496 0.749 0.723 2.522
H16 -0.578 -0.199 0.523 -0.895 0.266 2.824
H17 -1.352 -0.602 -0.857 -1.339 1.358 0.624
H18 0.239 -0.508 -0.336 -0.764 2.411 1.692

**O=C(O)C/C=C\[N+](=O)[O-]**

Energy above the relaxed shape: 5.431 eV

atom Fx Fy Fz x y z
O1 4.879 -2.858 -0.421 -1.269 0.812 2.298
C2 -18.300 8.525 -14.141 -0.137 0.093 2.098
O3 13.108 -6.991 10.468 0.525 -0.236 2.917
C4 -0.406 2.201 5.193 0.182 -0.265 0.627
C5 -3.909 2.052 -7.100 -0.627 0.319 -0.320
C6 -0.251 -0.191 1.463 -0.496 0.315 -1.705
N7 -13.595 9.068 -7.684 0.704 -0.430 -2.276
O8 12.318 -9.102 11.013 1.403 -0.986 -1.703
O9 0.270 0.277 -4.769 0.625 -0.410 -3.462
H10 -1.220 1.085 3.461 0.232 -0.010 3.744
H11 3.755 1.264 -0.781 1.031 0.279 0.655
H12 0.948 -4.200 -0.624 0.405 -1.227 0.583
H13 0.078 -0.231 1.539 -1.541 0.895 -0.211
H14 2.325 -0.901 2.383 -1.278 0.703 -2.537

**COCc1cccc(/C=C\CF)c1**

Energy above the relaxed shape: 0.466 eV

atom Fx Fy Fz x y z
C1 -0.025 -0.034 -0.003 -0.090 -2.567 -1.535
O2 -0.101 0.243 0.326 -0.283 -1.416 -2.329
C3 -0.664 0.132 0.934 -1.450 -0.710 -1.967
C4 6.890 0.042 -5.637 -1.432 -0.042 -0.546
C5 -4.261 -0.223 3.104 -2.415 -0.047 0.271
C6 0.242 0.474 0.778 -2.314 0.619 1.492
C7 -0.677 -0.200 0.152 -1.137 1.267 1.834
C8 0.464 -0.147 -0.616 -0.036 1.251 0.968
C9 0.001 0.021 0.024 1.207 1.917 1.380
C10 -0.003 -0.005 0.013 2.457 1.528 1.097
C11 -0.003 0.011 0.013 2.865 0.306 0.346
F12 0.013 -0.003 0.005 4.030 -0.196 0.918
C13 -1.553 -0.172 0.943 -0.167 0.612 -0.265
H14 0.014 -0.001 0.005 0.800 -3.065 -1.907
H15 0.005 0.012 0.000 -0.945 -3.245 -1.620
H16 0.003 0.013 0.000 0.049 -2.313 -0.481
H17 -0.030 -0.097 -0.168 -2.319 -1.379 -1.979
H18 0.041 0.058 0.155 -1.591 0.040 -2.746
H19 -0.107 -0.007 0.085 -3.330 -0.561 0.009
H20 0.007 0.021 0.030 -3.150 0.623 2.175
H21 -0.012 -0.003 -0.003 -1.056 1.775 2.786
H22 0.007 0.009 -0.005 1.085 2.800 1.996
H23 -0.001 -0.007 -0.002 3.284 2.123 1.464
H24 0.000 0.004 -0.015 3.095 0.523 -0.698
H25 -0.013 0.001 0.002 2.108 -0.475 0.388
H26 -0.234 -0.143 -0.120 0.644 0.635 -0.979

**C[S@@](=O)[C@@H]1N[C@@H]1C1CC1**

Energy above the relaxed shape: 1.107 eV

atom Fx Fy Fz x y z
C1 2.730 -0.120 -1.231 1.264 1.013 -2.961
S2 -1.988 -0.167 1.606 0.273 -0.010 -2.004
O3 0.937 -0.971 -0.020 1.091 -1.125 -1.508
C4 -1.892 2.679 -3.835 0.197 1.089 -0.510
N5 3.313 -3.772 1.513 1.194 0.989 0.413
C6 0.053 0.855 -0.371 -0.198 0.581 0.809
C7 3.569 0.740 -0.561 -0.601 -0.826 1.047
C8 2.455 -2.996 0.579 -0.823 -1.183 2.510
C9 -5.324 -1.569 -1.184 -1.879 -1.055 1.582
H10 -0.761 -0.238 -0.604 2.184 1.300 -2.384
H11 -0.452 0.610 -0.121 0.730 1.879 -3.284
H12 -0.307 0.702 1.200 1.560 0.419 -3.885
H13 -0.291 -1.731 0.824 0.033 2.167 -0.906
H14 -1.384 2.639 0.669 1.737 0.012 0.183
H15 0.079 -0.364 0.024 -0.663 1.335 1.447
H16 -0.592 0.297 0.267 -0.069 -1.563 0.432
H17 0.328 1.545 1.341 -0.685 -0.447 3.215
H18 -0.485 1.024 -0.378 -0.467 -2.190 2.835
H19 0.178 0.659 0.451 -2.393 -1.964 1.217
H20 -0.163 0.180 -0.171 -2.550 -0.224 1.722